Calculated positions (Å) and forces (eV/Å, ±0.009), distorted molecules. Atoms in the order of the SMILES, hydrogens last

NC(=O)[C@H](O)/C=C\C(=O)[C@@H]1CO1

Energy above the relaxed shape: 0.42 eV

atom  x (Å)  y (Å)  z (Å)  Fx (eV/Å)  Fy (eV/Å)  Fz (eV/Å)
N1    -2.45  -0.35  -1.32  -0.48      0.34       0.57
C2    -2.72  0.18   -0.11  -4.34      1.94       1.11
O3    -3.89  0.72   0.25   5.31       -2.44      -1.62
C4    -1.56  0.15   0.90   -0.47      0.13       0.02
O5    -2.07  0.53   2.15   0.13       -0.04      0.04
C6    -0.48  1.10   0.50   -0.01      0.06       -0.02
C7    0.67   0.83   -0.14  0.02       0.01       -0.01
C8    1.05   -0.50  -0.62  0.04       0.02       0.02
O9    0.24   -1.37  -0.92  -0.06      -0.02      -0.04
C10   2.50   -0.82  -0.72  -0.01      -0.01      -0.01
C11   3.39   -0.46  0.39   0.05       0.00       0.00
O12   3.40   0.29   -0.82  -0.02      -0.01      0.02
H13   -3.19  -0.39  -2.00  -0.05      0.01       -0.04
H14   -1.57  -0.83  -1.46  0.07       0.00       0.05
H15   -1.18  -0.87  0.94   -0.02      0.00       -0.02
H16   -2.99  0.80   1.98   -0.11      0.03       -0.06
H17   -0.65  2.12   0.85   -0.01      -0.01      -0.01
H18   1.40   1.62   -0.28  -0.02      -0.01      0.01
H19   2.74   -1.67  -1.34  0.00       0.01       0.00
H20   4.27   -1.07  0.56   -0.02      0.01       0.00
H21   2.98   0.05   1.25   0.00       0.00       0.00

C=C[C@H](O)CC(=O)CCOC

Energy above the relaxed shape: 1.76 eV

atom  x (Å)  y (Å)  z (Å)  Fx (eV/Å)  Fy (eV/Å)  Fz (eV/Å)
C1    1.43   0.82   -3.56  -7.06      -4.63      -1.47
C2    0.49   -0.18  -3.14  3.47       3.94       -1.51
C3    0.60   -0.84  -1.85  0.71       -1.66      -0.02
O4    0.56   -2.24  -2.16  0.45       -0.48      0.98
C5    -0.49  -0.54  -0.93  -3.36      3.78       1.61
C6    -0.55  -1.25  0.42   0.01       3.16       -1.85
O7    0.30   -2.05  0.61   2.17       -3.16      1.48
C8    -1.46  -0.74  1.50   -3.15      -2.46      -3.12
C9    -0.77  0.03   2.47   0.92       3.87       3.28
O10   -0.23  1.24   1.80   0.25       -0.14      1.82
C11   0.50   2.11   2.79   0.26       -2.96      -1.06
H12   1.20   1.33   -4.46  0.18       0.24       -0.73
H13   2.10   1.19   -2.95  3.64       1.58       3.13
H14   -0.32  -0.49  -3.77  -0.20      -0.05      -0.32
H15   1.51   -0.57  -1.33  0.53       -0.05      -0.16
H16   0.66   -2.65  -1.28  -0.05      -0.04      -0.70
H17   -1.49  -0.71  -1.38  0.43       0.19       -0.14
H18   -0.46  0.65   -0.69  -0.20      -2.65      -0.36
H19   -1.91  -1.66  1.93   0.28       0.69       0.07
H20   -2.31  -0.21  0.97   0.87       -0.19      0.92
H21   0.06   -0.53  2.96   -0.49      0.33       -0.33
H22   -1.52  0.40   3.30   1.45       -0.78      -1.37
H23   -0.19  2.40   3.58   0.15       0.25       -0.11
H24   0.92   2.92   2.18   -0.22      0.03       0.33
H25   1.34   1.45   3.20   -1.07      1.19       -0.35

C=C(CO)CO/C=C\[Si](C)(C)C

Energy above the relaxed shape: 1.60 eV

atom  x (Å)  y (Å)  z (Å)  Fx (eV/Å)  Fy (eV/Å)  Fz (eV/Å)
C1    1.68   -0.92  -3.66  0.37       0.01       -0.89
C2    0.69   -0.41  -2.87  4.35       -0.58      -1.42
C3    -0.48  -1.22  -2.51  -1.17      0.89       0.31
O4    -1.59  -0.27  -2.59  0.06       -2.67      -2.19
C5    1.01   0.92   -2.29  -7.00      -2.10      3.02
O6    0.57   0.80   -0.78  -0.16      1.30       -2.54
C7    1.46   0.18   -0.05  0.55       -2.23      2.24
C8    1.17   -0.26  1.20   -1.03      1.70       -0.35
Si9   -0.40  0.28   2.11   -0.20      -0.06      -0.18
C10   -0.22  -0.26  3.91   -0.75      -0.14      0.28
C11   -1.87  -0.67  1.39   0.40       1.16       -1.52
C12   -0.77  2.20   2.03   0.47       -2.66      0.04
H13   2.66   -0.39  -3.95  -1.79      -0.64      0.76
H14   1.52   -1.87  -4.19  0.16       0.53       0.44
H15   -0.64  -2.02  -3.27  -0.03      0.70       0.78
H16   -0.37  -1.66  -1.48  -0.29      0.37       -1.00
H17   -1.57  0.20   -1.80  0.01       1.42       2.46
H18   0.21   1.60   -2.57  0.53       0.60       -0.50
H19   1.93   1.27   -2.23  4.07       1.34       -0.52
H20   2.38   -0.17  -0.51  0.30       0.35       -0.47
H21   1.94   -0.71  1.77   0.68       -0.47      0.18
H22   -1.16  0.04   4.50   1.46       -0.66      -0.70
H23   0.03   -1.35  4.01   -0.60      0.93       -0.08
H24   0.64   0.27   4.32   -0.02      0.20       0.28
H25   -1.72  -1.71  1.50   0.23       -1.04      0.24
H26   -2.79  -0.41  1.92   -0.27      0.15       -0.24
H27   -1.95  -0.50  0.26   -0.21      0.00       1.62
H28   -0.83  2.44   1.00   -0.49      0.34       -1.05
H29   -1.70  2.34   2.56   0.03       0.55       0.17
H30   0.10   2.69   2.39   0.33       0.70       0.85

C(=C/[C@H]1C[C@H]1[C@H]1CO1)/c1ccco1

Energy above the relaxed shape: 0.44 eV

atom  x (Å)  y (Å)  z (Å)  Fx (eV/Å)  Fy (eV/Å)  Fz (eV/Å)
C1    -0.21  -1.80  -0.35  2.50       -1.94      0.47
C2    -0.77  -0.68  -0.74  -3.20      1.01       -0.66
C3    -0.14  0.62   -0.91  1.61       0.86       -0.13
C4    -0.84  1.79   -1.56  -1.46      -1.46      0.90
C5    -0.57  1.84   -0.10  -0.40      -0.70      0.76
C6    -1.68  1.64   0.90   0.02       -0.33      0.96
C7    -2.85  2.52   0.87   -0.02      0.06       -0.54
O8    -2.95  1.15   0.40   0.69       0.61       0.08
C9    1.23   -1.98  0.00   -1.26      -0.85      -0.29
C10   2.20   -1.18  0.47   0.35       2.54       1.15
C11   3.34   -1.97  0.76   -0.31      -1.96      -1.06
C12   3.00   -3.26  0.37   -0.99      2.84       0.53
O13   1.71   -3.28  -0.06  -0.04      0.37       -0.12
H14   -0.75  -2.74  -0.34  -0.18      0.19       0.06
H15   -1.90  -0.72  -0.93  1.68       0.15       0.24
H16   0.95   0.56   -1.07  -0.62      0.03       0.03
H17   -1.87  1.55   -1.82  0.41       0.40       -0.07
H18   -0.29  2.43   -2.18  0.64       0.73       -0.94
H19   0.22   2.50   0.25   -0.09      -0.14      -0.04
H20   -1.41  1.19   1.91   -0.15      0.54       -1.52
H21   -3.41  2.71   1.77   -0.12      0.07       0.24
H22   -2.90  3.29   0.10   -0.05      -0.43      0.26
H23   2.10   -0.09  0.73   0.07       -1.57      -0.55
H24   4.32   -1.69  1.09   0.26       0.31       0.26
H25   3.51   -4.17  0.39   0.68       -1.32      -0.03

C=C[C@H](N/C=C/Br)[C@@H]1CO1

Energy above the relaxed shape: 0.26 eV

atom  x (Å)  y (Å)  z (Å)  Fx (eV/Å)  Fy (eV/Å)  Fz (eV/Å)
C1    1.82   1.72   0.52   0.02       0.02       0.01
C2    1.10   0.64   0.84   -0.05      -0.03      0.00
C3    0.34   -0.19  -0.15  -0.56      -0.64      0.67
N4    -1.08  -0.37  0.23   1.25       4.92       -4.76
C5    -1.91  0.77   0.09   0.14       -1.24      0.62
C6    -1.63  1.95   -0.47  0.20       -0.28      -0.01
Br7   -2.96  3.28   -0.62  0.00       -0.03      0.00
C8    0.94   -1.58  -0.21  0.13       -0.02      -0.03
C9    0.18   -2.75  -0.64  -0.01      0.02       0.01
O10   0.44   -2.51  0.75   0.02       0.00       -0.03
H11   1.88   2.06   -0.51  0.00       0.00       0.00
H12   2.36   2.28   1.26   -0.01      -0.01      -0.02
H13   1.04   0.31   1.88   0.01       0.01       -0.03
H14   0.43   0.26   -1.14  -0.30      -0.03      0.06
H15   -1.25  -0.95  0.93   -0.82      -2.79      3.55
H16   -2.90  0.60   0.50   -0.06      0.12       -0.03
H17   -0.68  2.24   -0.88  -0.02      0.01       0.01
H18   2.02   -1.60  -0.33  0.03       -0.03      -0.01
H19   -0.86  -2.62  -0.93  0.02       -0.01      0.01
H20   0.70   -3.60  -1.06  0.01       0.00       0.00

C#CCC/C(C#N)=N/O

Energy above the relaxed shape: 4.69 eV

atom  x (Å)  y (Å)  z (Å)  Fx (eV/Å)  Fy (eV/Å)  Fz (eV/Å)
C1    2.08   1.82   0.59   26.16      4.61       16.78
C2    1.22   1.65   0.05   -30.35     -4.79      -19.13
C3    -0.28  1.48   -0.79  3.73       -2.67      3.53
C4    -0.46  -0.04  -1.05  -0.12      2.37       -6.15
C5    -0.58  -0.96  -0.01  2.45       -1.36      3.61
C6    -1.47  -0.66  1.10   9.32       -2.31      -6.62
N7    -2.43  -0.53  1.57   -10.42     1.82       6.04
N8    0.34   -1.87  0.11   -1.26      -0.65      0.07
O9    0.05   -2.73  1.20   2.38       -1.02      -0.49
H10   2.92   1.89   1.23   0.24       0.23       -0.08
H11   -0.38  2.00   -1.68  0.47       1.05       -1.33
H12   -1.03  1.75   -0.11  -0.94      0.98       1.11
H13   -1.39  -0.19  -1.75  1.18       0.57       1.29
H14   0.38   -0.24  -1.78  -0.81      -0.59      1.26
H15   0.83   -3.40  1.16   -2.02      1.76       0.11